# Tautomers, computed (gas phase, 298.15 K, ±0.5 kcal/mol)

tautomer A: tautomer B | ΔH (A to B) (kcal/mol) | ΔG (A to B) (kcal/mol)
COC(O)=CNc1cccc(Cl)c1: COC(=O)CNc1cccc(Cl)c1 | -23.3 | -24.0
COC(O)C=Nc1cccc(Cl)c1: COC(=O)CNc1cccc(Cl)c1 | -22.5 | -22.7
CC(O)=NC(Br)CCN: CC(=O)NC(Br)CCN | -15.6 | -15.4
C=C(O)NC(Br)CCN: CC(=O)NC(Br)CCN | -26.5 | -27.0
C=CCC(C=COC(F)(F)F)=CO: C=CCC(C=O)C=COC(F)(F)F | -3.5 | -3.8
COC1CC=C(O)C(CO)C1: COC1CCC(=O)C(CO)C1 | -11.3 | -11.1
COC1CCC(O)=C(CO)C1: COC1CCC(=O)C(CO)C1 | -9.9 | -9.5
OC1=C(Br)CC(C(F)(F)F)CC1: O=C1CCC(C(F)(F)F)CC1Br | -5.6 | -5.6
OC1=CCC(C(F)(F)F)CC1Br: O=C1CCC(C(F)(F)F)CC1Br | -7.6 | -7.5
N#Cc1c(Cc2nnno2)cccc1C(O)=CCl: N#Cc1c(Cc2nnno2)cccc1C(=O)CCl | -5.6 | -5.6
COC(=O)CCCC=CO: COC(=O)CCCCC=O | -7.0 | -7.9
COC(O)=CCCCC=O: COC(=O)CCCCC=O | -25.3 | -25.5
COC(O)=CCCC=CO: COC(=O)CCCCC=O | -33.3 | -34.2
N#Cc1ccc(N=C(O)O)cc1: N#Cc1ccc(NC(=O)O)cc1 | -18.3 | -18.3
CN(C)COC(S)=Cc1ccc([N+](=O)[O-])cc1: CN(C)COC(=S)Cc1ccc([N+](=O)[O-])cc1 | -11.9 | -12.1
C=C(O)c1cccc2ccccc12: CC(=O)c1cccc2ccccc12 | -11.2 | -11.3
CC(=O)OCNC(O)=C(C=O)CC(F)(F)F: CC(=O)OCNC(=O)C(C=O)CC(F)(F)F | -4.1 | -4.8
C=C(O)OCNC(O)=C(C=O)CC(F)(F)F: CC(=O)OCNC(=O)C(C=O)CC(F)(F)F | -30.0 | -31.3
C=C(O)OCNC(=O)C(=CO)CC(F)(F)F: CC(=O)OCNC(=O)C(C=O)CC(F)(F)F | -24.1 | -26.2
CC(=O)OCNC(=O)C(=CO)CC(F)(F)F: CC(=O)OCNC(=O)C(C=O)CC(F)(F)F | 0.8 | -0.1
CON1CCC(N)C=C1O: CON1CCC(N)CC1=O | -18.4 | -18.4